**Bond lengths and angles of CC[C@@](O)(COC(C)=O)OC, computed (gas phase, atoms numbered as in the SMILES, hydrogens last)**

{"bond": "C1-C2", "length_angstrom": 1.521}
{"bond": "C2-C3", "length_angstrom": 1.523}
{"bond": "C3-O4", "length_angstrom": 1.401}
{"bond": "C3-C5", "length_angstrom": 1.525}
{"bond": "C5-O6", "length_angstrom": 1.431}
{"bond": "O6-C7", "length_angstrom": 1.345}
{"bond": "C7-C8", "length_angstrom": 1.497}
{"bond": "C7=O9", "length_angstrom": 1.207}
{"bond": "C3-O10", "length_angstrom": 1.412}
{"bond": "O10-C11", "length_angstrom": 1.417}

{"angle": "C1-C2-C3", "value_degrees": 114.3}
{"angle": "C2-C3-O4", "value_degrees": 105.8}
{"angle": "C2-C3-C5", "value_degrees": 113.4}
{"angle": "C2-C3-O10", "value_degrees": 113.0}
{"angle": "O4-C3-C5", "value_degrees": 111.3}
{"angle": "O4-C3-O10", "value_degrees": 111.8}
{"angle": "C5-C3-O10", "value_degrees": 101.8}
{"angle": "C3-C5-O6", "value_degrees": 111.7}
{"angle": "C5-O6-C7", "value_degrees": 116.3}
{"angle": "O6-C7-C8", "value_degrees": 110.9}
{"angle": "O6-C7-O9", "value_degrees": 123.9}
{"angle": "C8-C7-O9", "value_degrees": 125.2}
{"angle": "C3-O10-C11", "value_degrees": 114.8}